Calculated effects of one substituent (gas phase, 298.15 K, machine-learned potential, ±0.5 kcal/mol):

Bond dissociation enthalpy

substituent	molecule	product	bond dissociation enthalpy (kcal/mol)
H	C=CCCC(=O)OC(C)=O	C=CCC[C]=O + CC([O])=O	89.6
4-chlorophenyl	C=CCCC(=O)OC(=O)Cc1ccc(Cl)cc1	C=CCC[C]=O + [O]C(=O)Cc1ccc(Cl)cc1	91.3
difluoromethyl	C=CCCC(=O)OC(=O)CC(F)F	C=CCC[C]=O + [O]C(=O)CC(F)F	91.4
phenyl	C=CCCC(=O)OC(=O)Cc1ccccc1	C=CCC[C]=O + [O]C(=O)Cc1ccccc1	91.5
4-cyanophenyl	C=CCCC(=O)OC(=O)Cc1ccc(C#N)cc1	C=CCC[C]=O + N#Cc1ccc(CC([O])=O)cc1	91.6
acetamido	C=CCCC(=O)OC(=O)CNC(C)=O	C=CCC[C]=O + CC(=O)NCC([O])=O	91.8
2-hydroxyethyl	C=CCCC(=O)OC(=O)CCCO	C=CCC[C]=O + [O]C(=O)CCCO	92.0

substituent	molecule	product	bond dissociation enthalpy (kcal/mol)
methyl	CCC(C)(C)O	[CH2]C(C)(O)CC + [H]	102.1
cyclopropyl	CC(C)(O)CC1CC1	[CH2]C(C)(O)CC1CC1 + [H]	102.2
methoxycarbonyl	COC(=O)CC(C)(C)O	[CH2]C(C)(O)CC(=O)OC + [H]	102.9
carbamoyl	CC(C)(O)CC(N)=O	[CH2]C(C)(O)CC(N)=O + [H]	103.0
amino	CC(C)(O)CN	[CH2]C(C)(O)CN + [H]	103.0
acetoxy	CC(=O)OCC(C)(C)O	[CH2]C(C)(O)COC(C)=O + [H]	103.1
methoxy	COCC(C)(C)O	[CH2]C(C)(O)COC + [H]	103.2
nitro	CC(C)(O)C[N+](=O)[O-]	[CH2]C(C)(O)C[N+](=O)[O-] + [H]	103.3

Deprotonation enthalpy

substituent	molecule	product	deprotonation enthalpy (kcal/mol)
nitro	CNC(=O)c1cccc([N+](=O)[O-])c1	C[N-]C(=O)c1cccc([N+](=O)[O-])c1	344.3
methylsulfonyl	CNC(=O)c1cccc(S(C)(=O)=O)c1	C[N-]C(=O)c1cccc(S(C)(=O)=O)c1	345.3
carboxy	CNC(=O)c1cccc(C(=O)O)c1	C[N-]C(=O)c1cccc(C(=O)O)c1	349.2
vinyl	C=Cc1cccc(C(=O)NC)c1	C=Cc1cccc(C(=O)[N-]C)c1	352.3
aminomethyl	CNC(=O)c1cccc(CN)c1	C[N-]C(=O)c1cccc(CN)c1	352.5
benzyl	CNC(=O)c1cccc(Cc2ccccc2)c1	C[N-]C(=O)c1cccc(Cc2ccccc2)c1	352.9
H	CNC(=O)c1ccccc1	C[N-]C(=O)c1ccccc1	353.8
cyclopropyl	CNC(=O)c1cccc(C2CC2)c1	C[N-]C(=O)c1cccc(C2CC2)c1	353.9